**Computed conformers (isolated molecules, atoms numbered as in the SMILES, hydrogens last, ±0.004 eV)**

**C[SiH2]N(C)C**

conformer	shape	ΔE (eV)
1	C1-Si2-N3-C4 51°	0.000
2	C1-Si2-N3-C4 -76°	0.002

**CS(=O)(=O)[N@]1C[C@H]1S**

conformer	shape	ΔE (eV)
1	C1-S2-N5-C6 -106°; C6-C7-S8-H15 151°	0.000
2	C1-S2-N5-C6 168°; C6-C7-S8-H15 28°	0.013
3	C1-S2-N5-C6 166°; C6-C7-S8-H15 -100°	0.032

**C/N=C(/CCC#N)c1ccccc1**

conformer	shape	ΔE (eV)
1	N2-C3-C4-C5 14°; C3-C4-C5-C6 68°; N2-C3-C8-C9 -119°	0.000
2	N2-C3-C4-C5 -124°; C3-C4-C5-C6 55°; N2-C3-C8-C9 67°	0.030
3	N2-C3-C4-C5 112°; C3-C4-C5-C6 177°; N2-C3-C8-C9 -62°	0.047

**CC(=O)OC[C@H](C)C(C)=O**

conformer	shape	ΔE (eV)
1	C1-C2-O4-C5 -173°; C2-O4-C5-C6 93°; O4-C5-C6-C7 61°; C5-C6-C8-C9 -82°	0.000
2	C1-C2-O4-C5 179°; C2-O4-C5-C6 83°; O4-C5-C6-C7 179°; C5-C6-C8-C9 -117°	0.015
3	C1-C2-O4-C5 178°; C2-O4-C5-C6 180°; O4-C5-C6-C7 -179°; C5-C6-C8-C9 -116°	0.018
4	C1-C2-O4-C5 -179°; C2-O4-C5-C6 -80°; O4-C5-C6-C7 -62°; C5-C6-C8-C9 -153°	0.023
5	C1-C2-O4-C5 177°; C2-O4-C5-C6 -104°; O4-C5-C6-C7 71°; C5-C6-C8-C9 -51°	0.048

**CC(=O)[C@]1(F)CC[C@H](C/C=C/n2cnnn2)C1**

conformer	shape	ΔE (eV)
1	C1-C2-C4-F5 25°; C7-C8-C9-C10 -58°; C8-C9-C10-C11 115°; C10-C11-N12-C13 26°	0.000
2	C1-C2-C4-F5 17°; C7-C8-C9-C10 -50°; C8-C9-C10-C11 -97°; C10-C11-N12-C13 -171°	0.021
3	C1-C2-C4-F5 -1°; C7-C8-C9-C10 178°; C8-C9-C10-C11 117°; C10-C11-N12-C13 -179°	0.033
4	C1-C2-C4-F5 -2°; C7-C8-C9-C10 61°; C8-C9-C10-C11 -122°; C10-C11-N12-C13 179°	0.036
5	C1-C2-C4-F5 11°; C7-C8-C9-C10 179°; C8-C9-C10-C11 117°; C10-C11-N12-C13 -1°	0.054

**CC(=O)[C@]1(F)CC[C@H](C/C=C\n2cnnn2)C1**

conformer	shape	ΔE (eV)
1	C1-C2-C4-F5 -5°; C7-C8-C9-C10 61°; C8-C9-C10-C11 -113°; C10-C11-N12-C13 -24°	0.000
2	C1-C2-C4-F5 15°; C7-C8-C9-C10 71°; C8-C9-C10-C11 -116°; C10-C11-N12-C13 -153°	0.012
3	C1-C2-C4-F5 -2°; C7-C8-C9-C10 180°; C8-C9-C10-C11 -92°; C10-C11-N12-C13 -160°	0.013
4	C1-C2-C4-F5 -2°; C7-C8-C9-C10 65°; C8-C9-C10-C11 -111°; C10-C11-N12-C13 -166°	0.031
5	C1-C2-C4-F5 -5°; C7-C8-C9-C10 -58°; C8-C9-C10-C11 -99°; C10-C11-N12-C13 -172°	0.033